Tautomers (computed, gas phase, 298.15 K, from a machine-learned potential, ±0.7 kcal/mol)

tautomer A: tautomer B, ΔH (A to B) (kcal/mol), ΔG (A to B) (kcal/mol), B at equilibrium (%)
- NC(=O)C1N=c2ccc(C(F)(F)F)cc2=N1: NC(=O)c1nc2ccc(C(F)(F)F)cc2[nH]1, -39.6, -39.4, >99
- NC(=O)c1nc2cc(C(F)(F)F)ccc2[nH]1: NC(=O)c1nc2ccc(C(F)(F)F)cc2[nH]1, 0.3, 0.3, 36
- N=C(O)c1nc2cc(C(F)(F)F)ccc2[nH]1: NC(=O)c1nc2ccc(C(F)(F)F)cc2[nH]1, -11.9, -12.3, >99
- N=C(O)C1N=c2ccc(C(F)(F)F)cc2=N1: NC(=O)c1nc2ccc(C(F)(F)F)cc2[nH]1, -52.1, -52.0, >99
- NC(=O)c1nc2cc(C3CC3)ccc2[nH]1: NC(=O)c1nc2ccc(C3CC3)cc2[nH]1, -0.3, -0.3, 63
- N=C(O)c1nc2ccc(C3CC3)cc2[nH]1: NC(=O)c1nc2ccc(C3CC3)cc2[nH]1, -12.8, -13.0, >99
- N=C(O)c1nc2cc(C3CC3)ccc2[nH]1: NC(=O)c1nc2ccc(C3CC3)cc2[nH]1, -12.3, -12.8, >99
- NC(=O)C1N=c2ccc(C3CC3)cc2=N1: NC(=O)c1nc2ccc(C3CC3)cc2[nH]1, -36.8, -36.7, >99
- N=C(O)C1N=c2ccc(C=O)cc2=N1: NC(=O)c1nc2ccc(C=O)cc2[nH]1, -51.8, -51.8, >99
- NC(=O)C1=Nc2cc(=CO)ccc2=N1: NC(=O)c1nc2ccc(C=O)cc2[nH]1, -36.0, -35.9, >99
- NC(=O)C1=NC2=CC(C=O)C=CC2=N1: NC(=O)c1nc2ccc(C=O)cc2[nH]1, -44.6, -43.6, >99
- NC(O)=C1N=c2ccc(C=O)cc2=N1: NC(=O)c1nc2ccc(C=O)cc2[nH]1, -22.3, -22.8, >99